**Electron affinities of radicals (computed, isolated molecules, 298.15 K, from a machine-learned potential, ±0.4 kcal/mol)**

| radical | anion | electron affinity (kcal/mol) |
| --- | --- | --- |
| CC(=S)CC[O] | CC(=S)CC[O-] | 58.9 |
| CC(=S)C[O] | CC(=S)C[O-] | 56.4 |